# Conformers, calculated (gas phase, atoms numbered as in the SMILES, hydrogens last, ±0.4 kJ/mol)

## C#C[C@H]1CCC[C@@H]2CC[C@@H]21

conformer: shape, ΔE (kJ/mol)
- 1: differs in other angles, 0.0
- 2: differs in other angles, 1.6
- 3: differs in other angles, 10.7

## C#C[C@H]1CCC[C@H]2CCCCC[C@H]2CC1

- 1: differs in other angles, 0.0
- 2: differs in other angles, 5.3
- 3: differs in other angles, 11.4
- 4: differs in other angles, 12.1
- 5: differs in other angles, 12.9

## C#C[C@H]1CCC[C@H]2CCCCC[C@@H]2CC1

- 1: differs in other angles, 0.0
- 2: differs in other angles, 0.3
- 3: differs in other angles, 3.5
- 4: differs in other angles, 6.9
- 5: differs in other angles, 10.0